Enthalpies of homolysis (computed, isolated molecules, 298.15 K, some bonds left out, ±2 kJ/mol)

**CCCOC(=O)C(N)C(F)(F)F**

| bond | radicals formed | enthalpy of homolysis (kJ/mol) |
| --- | --- | --- |
| C-F | CCCOC(=O)C(N)[C](F)F + [F] | 531.2 |
| N-H | CCCOC(=O)C([NH])C(F)(F)F + [H] | 437.1 |
| C-H | [CH2]CCOC(=O)C(N)C(F)(F)F + [H] | 426.2 |
| C-O | CCC[O] + NC([C]=O)C(F)(F)F | 424.0 |
| C-H | C[CH]COC(=O)C(N)C(F)(F)F + [H] | 417.5 |
| C-H | CC[CH]OC(=O)C(N)C(F)(F)F + [H] | 413.8 |
| C-O | [CH2]CC + NC(C([O])=O)C(F)(F)F | 387.4 |
| C-C | [CH3] + [CH2]COC(=O)C(N)C(F)(F)F | 381.3 |
| C-C | [CH2]C + [CH2]OC(=O)C(N)C(F)(F)F | 378.3 |
| C-N | CCCOC(=O)[CH]C(F)(F)F + [NH2] | 360.2 |
| C-C | CCCO[C]=O + N[CH]C(F)(F)F | 344.7 |
| C-H | CCCOC(=O)[C](N)C(F)(F)F + [H] | 342.8 |
| C-C | CCCOC(=O)[CH]N + F[C](F)F | 326.5 |

**CCCOC(=O)C(N)C=O**

| bond | radicals formed | enthalpy of homolysis (kJ/mol) |
| --- | --- | --- |
| N-H | CCCOC(=O)C([NH])C=O + [H] | 436.8 |
| C-H | [CH2]CCOC(=O)C(N)C=O + [H] | 426.3 |
| C-O | CCC[O] + NC([C]=O)C=O | 422.0 |
| C-H | C[CH]COC(=O)C(N)C=O + [H] | 417.5 |
| C-H | CC[CH]OC(=O)C(N)C=O + [H] | 413.3 |
| C-C | [CH3] + [CH2]COC(=O)C(N)C=O | 380.4 |
| C-H | CCCOC(=O)C(N)[C]=O + [H] | 378.6 |
| C-C | [CH2]C + [CH2]OC(=O)C(N)C=O | 377.6 |
| C-N | CCCOC(=O)[CH]C=O + [NH2] | 326.8 |
| C-H | CCCOC(=O)[C](N)C=O + [H] | 291.7 |
| C-C | CCCO[C]=O + N[CH]C=O | 280.7 |
| C-C | CCCOC(=O)[CH]N + [CH]=O | 266.4 |

**CCCOC(=O)C(N)CC**

| bond | radicals formed | enthalpy of homolysis (kJ/mol) |
| --- | --- | --- |
| C-H | [CH2]CCOC(=O)C(N)CC + [H] | 425.3 |
| C-H | [CH2]CC(N)C(=O)OCCC + [H] | 424.0 |
| N-H | CCCOC(=O)C([NH])CC + [H] | 420.2 |
| C-H | C[CH]COC(=O)C(N)CC + [H] | 416.9 |
| C-H | C[CH]C(N)C(=O)OCCC + [H] | 416.6 |
| C-O | CCC[O] + CCC(N)[C]=O | 416.0 |
| C-H | CC[CH]OC(=O)C(N)CC + [H] | 410.5 |
| C-C | [CH3] + [CH2]COC(=O)C(N)CC | 379.6 |
| C-C | [CH2]C(N)C(=O)OCCC + [CH3] | 377.4 |
| C-C | [CH2]C + [CH2]OC(=O)C(N)CC | 373.5 |
| C-C | CCCO[C]=O + CC[CH]N | 362.2 |
| C-N | CC[CH]C(=O)OCCC + [NH2] | 336.8 |
| C-H | CCCOC(=O)[C](N)CC + [H] | 332.8 |
| C-C | CCCOC(=O)[CH]N + [CH2]C | 294.4 |

**CCCOC(=O)C(N)CN**

| bond | radicals formed | enthalpy of homolysis (kJ/mol) |
| --- | --- | --- |
| N-H | CCCOC(=O)C([NH])CN + [H] | 429.0 |
| C-H | [CH2]CCOC(=O)C(N)CN + [H] | 425.9 |
| N-H | CCCOC(=O)C(N)C[NH] + [H] | 419.3 |
| C-H | C[CH]COC(=O)C(N)CN + [H] | 415.1 |
| C-O | CCC[O] + NCC(N)[C]=O | 414.2 |
| C-H | CC[CH]OC(=O)C(N)CN + [H] | 411.0 |
| C-H | CCCOC(=O)C(N)[CH]N + [H] | 381.2 |
| C-C | [CH3] + [CH2]COC(=O)C(N)CN | 379.3 |
| C-C | [CH2]C + [CH2]OC(=O)C(N)CN | 374.2 |
| C-N | [CH2]C(N)C(=O)OCCC + [NH2] | 365.2 |
| C-C | CCCO[C]=O + N[CH]CN | 356.3 |
| C-N | CCCOC(=O)[CH]CN + [NH2] | 341.5 |
| C-H | CCCOC(=O)[C](N)CN + [H] | 330.6 |
| C-C | CCCOC(=O)[CH]N + [CH2]N | 271.2 |

**CCCOC(=O)C(N)N(C)C**

| bond | radicals formed | enthalpy of homolysis (kJ/mol) |
| --- | --- | --- |
| N-H | CCCOC(=O)C([NH])N(C)C + [H] | 429.2 |
| C-H | [CH2]CCOC(=O)C(N)N(C)C + [H] | 426.4 |
| C-O | CCC[O] + CN(C)C(N)[C]=O | 417.7 |
| C-H | C[CH]COC(=O)C(N)N(C)C + [H] | 415.5 |
| C-H | CC[CH]OC(=O)C(N)N(C)C + [H] | 411.9 |
| C-H | [CH2]N(C)C(N)C(=O)OCCC + [H] | 387.0 |
| C-C | [CH3] + [CH2]COC(=O)C(N)N(C)C | 381.3 |
| C-C | [CH2]C + [CH2]OC(=O)C(N)N(C)C | 375.7 |
| C-C | CCCO[C]=O + CN(C)[CH]N | 354.5 |
| C-N | CCCOC(=O)C(N)[N]C + [CH3] | 335.1 |
| C-H | CCCOC(=O)[C](N)N(C)C + [H] | 334.1 |
| C-N | CCCOC(=O)[CH]N(C)C + [NH2] | 296.9 |
| C-N | CCCOC(=O)[CH]N + C[N]C | 260.8 |

**CCCOC(=O)C(N)O**

| bond | radicals formed | enthalpy of homolysis (kJ/mol) |
| --- | --- | --- |
| O-H | CCCOC(=O)C(N)[O] + [H] | 456.8 |
| N-H | CCCOC(=O)C([NH])O + [H] | 428.9 |
| C-O | CCC[O] + NC(O)[C]=O | 426.9 |
| C-H | [CH2]CCOC(=O)C(N)O + [H] | 426.0 |
| C-H | C[CH]COC(=O)C(N)O + [H] | 417.9 |
| C-H | CC[CH]OC(=O)C(N)O + [H] | 413.1 |
| C-C | [CH3] + [CH2]COC(=O)C(N)O | 381.0 |
| C-C | [CH2]C + [CH2]OC(=O)C(N)O | 377.3 |
| C-C | CCCO[C]=O + N[CH]O | 369.2 |
| C-O | CCCOC(=O)[CH]N + [OH] | 337.3 |
| C-H | CCCOC(=O)[C](N)O + [H] | 328.9 |
| C-N | CCCOC(=O)[CH]O + [NH2] | 317.4 |

**CCCOC(=O)C(N)OC(C)=O**

| bond | radicals formed | enthalpy of homolysis (kJ/mol) |
| --- | --- | --- |
| N-H | CCCOC(=O)C([NH])OC(C)=O + [H] | 432.9 |
| C-H | [CH2]CCOC(=O)C(N)OC(C)=O + [H] | 426.1 |
| C-O | CCC[O] + CC(=O)OC(N)[C]=O | 423.0 |
| C-O | CCCOC(=O)C(N)[O] + C[C]=O | 422.1 |
| C-H | CC[CH]OC(=O)C(N)OC(C)=O + [H] | 413.4 |
| C-H | C[CH]COC(=O)C(N)OC(C)=O + [H] | 413.1 |
| C-H | [CH2]C(=O)OC(N)C(=O)OCCC + [H] | 412.9 |
| C-C | CCCOC(=O)C(N)O[C]=O + [CH3] | 396.1 |
| C-O | [CH2]CC + CC(=O)OC(N)C([O])=O | 381.0 |
| C-C | [CH3] + [CH2]COC(=O)C(N)OC(C)=O | 377.3 |
| C-C | [CH2]C + [CH2]OC(=O)C(N)OC(C)=O | 377.0 |
| C-C | CCCO[C]=O + CC(=O)O[CH]N | 365.9 |
| C-H | CCCOC(=O)[C](N)OC(C)=O + [H] | 361.8 |
| C-N | CCCOC(=O)[CH]OC(C)=O + [NH2] | 351.6 |
| C-O | CCCOC(=O)[CH]N + CC([O])=O | 302.3 |

**CCCOC(=O)C(N)S**

| bond | radicals formed | enthalpy of homolysis (kJ/mol) |
| --- | --- | --- |
| C-H | [CH2]CCOC(=O)C(N)S + [H] | 425.9 |
| C-O | CCC[O] + NC(S)[C]=O | 423.8 |
| N-H | CCCOC(=O)C([NH])S + [H] | 423.2 |
| C-H | C[CH]COC(=O)C(N)S + [H] | 416.8 |
| C-H | CC[CH]OC(=O)C(N)S + [H] | 412.1 |
| C-C | [CH3] + [CH2]COC(=O)C(N)S | 380.5 |
| C-C | [CH2]C + [CH2]OC(=O)C(N)S | 379.8 |
| S-H | CCCOC(=O)C(N)[S] + [H] | 369.2 |
| C-C | CCCO[C]=O + N[CH]S | 346.4 |
| C-H | CCCOC(=O)[C](N)S + [H] | 333.2 |
| C-N | CCCOC(=O)[CH]S + [NH2] | 303.8 |
| C-S | CCCOC(=O)[CH]N + [SH] | 235.3 |